**Calculated geometry and vibrations (gas phase, Å, at the energy minimum)**

O=C[C@H](/C=C\CF)[C@H]1CO1, C7H9FO2

19
O=C[C@H](/C=C\CF)[C@H]1CO1 C7H9FO2
H -1.485 -1.368 0.448
H 0.135 0.462 -2.781
C -0.193 0.374 0.895
H -1.755 0.346 2.466
H 1.896 0.674 1.502
O 0.060 0.014 3.264
H -1.828 -0.991 -1.869
H 2.832 -1.431 0.553
C 1.848 -1.110 0.241
C -0.644 0.824 -2.112
H 1.177 -1.881 -0.114
C -0.665 0.233 2.326
C -1.219 -0.291 -1.310
H -0.369 1.425 0.633
O 1.826 0.097 -0.534
C -1.033 -0.492 -0.004
C 1.295 0.122 0.791
F -1.652 1.376 -2.898
H -0.227 1.617 -1.496

Frequencies (harmonic, cm-1): 52, 67, 80, 97, 160, 184, 211, 284, 320, 393, 457, 532, 612, 674, 750, 796, 876, 890, 964, 985, 1010, 1020, 1046, 1069, 1072, 1114, 1159, 1168, 1185, 1253, 1269, 1283, 1300, 1320, 1382, 1418, 1433, 1457, 1508, 1530, 1710, 1780, 2932, 3006, 3077, 3122, 3131, 3148, 3163, 3176, 3219
Zero-point energy: 94.1 kcal/mol
Entropy at 298.15 K (vibrations below 60 cm^-1 counted as 60): 425.1 J/(mol K)
Rotational constants (GHz): 2.059, 0.811, 0.656

O=C[C@H](/C=C/CF)CF, C6H8F2O

17
O=C[C@H](/C=C/CF)CF C6H8F2O
O -2.078 1.973 1.367
H 0.294 0.951 -0.973
H 1.394 -1.402 0.647
F 3.701 -0.202 -0.095
H -0.851 -0.867 1.231
C -1.142 1.216 1.449
F -2.043 -1.382 -1.020
C 1.379 -0.602 -0.085
H -2.299 0.613 -1.020
H 2.505 0.412 -1.594
C -2.187 -0.203 -0.308
H -3.091 -0.275 0.292
C -0.966 -0.004 0.568
H -0.332 1.386 2.178
C 0.294 0.155 -0.233
H 2.819 -1.336 -1.489
C 2.603 -0.434 -0.916

Frequencies (harmonic, cm-1): 32, 76, 81, 113, 130, 180, 224, 304, 357, 404, 450, 553, 690, 823, 861, 925, 996, 1002, 1029, 1046, 1078, 1119, 1154, 1178, 1233, 1271, 1282, 1315, 1331, 1359, 1411, 1417, 1434, 1516, 1519, 1723, 1774, 2947, 3040, 3060, 3077, 3115, 3135, 3137, 3165
Zero-point energy: 83.0 kcal/mol
Entropy at 298.15 K (vibrations below 60 cm^-1 counted as 60): 417.9 J/(mol K)
Rotational constants (GHz): 2.342, 0.754, 0.596

O=C[C@H](/C=C\CF)CF, C6H8F2O

17
O=C[C@H](/C=C\CF)CF C6H8F2O
C -0.504 -0.319 0.470
O -0.748 0.005 2.838
H -2.580 0.194 0.786
F -2.363 -1.016 -0.808
C -1.978 -0.660 0.477
H 2.685 0.267 -2.023
F 2.482 -0.375 -0.131
C -0.207 0.879 -0.385
C 0.855 1.010 -1.182
H 1.454 -0.979 -1.742
H -2.185 -1.497 1.139
C 1.890 -0.057 -1.356
H -0.907 1.703 -0.302
H 0.989 1.929 -1.735
H 0.067 -1.178 0.107
H 1.067 0.134 1.968
C -0.016 -0.040 1.880

Frequencies (harmonic, cm-1): 48, 62, 84, 106, 148, 186, 214, 335, 349, 459, 478, 674, 684, 745, 844, 918, 959, 993, 1029, 1050, 1056, 1075, 1152, 1159, 1240, 1274, 1277, 1279, 1332, 1405, 1407, 1430, 1440, 1520, 1523, 1700, 1769, 2985, 3050, 3062, 3078, 3128, 3138, 3157, 3191
Zero-point energy: 83.2 kcal/mol
Entropy at 298.15 K (vibrations below 60 cm^-1 counted as 60): 414.6 J/(mol K)
Rotational constants (GHz): 1.944, 1.125, 0.830

O=C[C@H](/C=C/CF)c1ccco1, C9H9FO2

21
O=C[C@H](/C=C/CF)c1ccco1 C9H9FO2
H 3.526 1.544 -1.731
H -1.574 0.692 -0.565
C -0.567 -0.838 0.547
H -0.239 1.504 2.091
C -1.060 1.424 1.354
H -2.139 -3.541 1.193
C -1.402 -1.808 0.185
O -2.126 1.949 1.543
C 0.520 1.110 -0.502
H 1.871 3.717 -1.721
C 2.515 1.607 -1.373
C 1.727 0.561 -0.790
H -2.246 -1.595 -0.463
F -0.150 -3.407 1.409
H 2.015 -0.461 -0.620
O 0.505 2.427 -0.856
H -1.171 -3.888 -0.248
C 1.726 2.707 -1.386
C -1.268 -3.228 0.616
H 0.268 -1.069 1.197
C -0.731 0.592 0.121

Frequencies (harmonic, cm-1): 37, 45, 56, 69, 104, 159, 208, 213, 296, 332, 400, 408, 474, 610, 656, 684, 749, 755, 806, 828, 882, 899, 933, 960, 996, 1012, 1029, 1048, 1063, 1102, 1123, 1138, 1172, 1216, 1231, 1260, 1276, 1291, 1324, 1360, 1408, 1421, 1424, 1509, 1547, 1636, 1733, 1786, 2929, 3046, 3072, 3090, 3159, 3176, 3261, 3271, 3294
Zero-point energy: 101.4 kcal/mol
Entropy at 298.15 K (vibrations below 60 cm^-1 counted as 60): 456.0 J/(mol K)
Rotational constants (GHz): 1.369, 0.534, 0.411

O=C[C@H](/C=C\CF)c1ccco1, C9H9FO2

21
O=C[C@H](/C=C\CF)c1ccco1 C9H9FO2
H 0.664 -2.373 -1.595
C 0.896 -0.805 0.611
H -2.022 -0.688 0.975
C -0.406 1.237 0.000
C -1.488 -0.990 0.059
C 1.511 -1.960 0.350
H 1.159 -0.254 1.504
O -0.571 1.622 1.299
H -0.423 2.293 -1.895
H 2.284 -2.309 1.023
C -0.775 2.970 1.287
C -0.746 3.444 0.020
C 1.222 -2.863 -0.800
H 0.658 -3.738 -0.476
O -1.885 -1.893 -0.634
H 0.008 -0.366 -1.298
F 2.424 -3.317 -1.332
C -0.509 2.309 -0.823
H -0.919 3.430 2.246
C -0.208 -0.217 -0.240
H -0.875 4.468 -0.280

Frequencies (harmonic, cm-1): 29, 43, 57, 82, 103, 128, 198, 210, 326, 344, 414, 448, 504, 600, 609, 691, 723, 750, 808, 823, 882, 899, 940, 952, 982, 1011, 1029, 1040, 1060, 1066, 1100, 1130, 1181, 1224, 1235, 1250, 1275, 1282, 1312, 1383, 1406, 1422, 1443, 1508, 1552, 1645, 1700, 1774, 2957, 3062, 3089, 3123, 3170, 3192, 3260, 3271, 3294
Zero-point energy: 101.5 kcal/mol
Entropy at 298.15 K (vibrations below 60 cm^-1 counted as 60): 454.6 J/(mol K)
Rotational constants (GHz): 1.902, 0.461, 0.425

O=C[C@H](/C=C/CO)CCO, C7H12O3

22
O=C[C@H](/C=C/CO)CCO C7H12O3
O -1.187 -3.164 0.493
C -0.831 -0.839 1.163
H 0.417 -1.465 -0.392
H -1.107 -0.027 1.830
C 0.163 -0.663 0.294
H -1.678 -2.386 2.353
H 1.325 0.456 -1.940
C 0.968 0.602 0.177
C -1.639 -2.094 1.298
H -1.821 2.811 -0.964
H -0.433 2.010 -2.659
O 3.355 0.366 -0.090
H -2.667 -1.903 0.989
O -0.928 2.564 -0.719
H 0.566 1.328 0.889
H 2.474 -0.034 1.671
C -0.459 1.592 -1.649
H -1.119 0.721 -1.653
H 1.596 2.054 -1.273
C 2.381 0.295 0.619
H -0.311 -3.411 0.795
C 0.936 1.187 -1.230

Frequencies (harmonic, cm-1): 42, 50, 60, 96, 142, 162, 193, 222, 252, 280, 307, 332, 384, 416, 508, 630, 700, 788, 827, 878, 914, 951, 991, 1010, 1016, 1050, 1107, 1112, 1131, 1166, 1187, 1218, 1244, 1272, 1297, 1321, 1330, 1354, 1388, 1394, 1418, 1420, 1458, 1479, 1503, 1527, 1718, 1776, 2919, 3008, 3015, 3045, 3050, 3062, 3077, 3106, 3143, 3147, 3835, 3862
Zero-point energy: 116.2 kcal/mol
Entropy at 298.15 K (vibrations below 60 cm^-1 counted as 60): 454.6 J/(mol K)
Rotational constants (GHz): 1.413, 0.799, 0.577